Computed bonds broken and formed (gas phase, 298.15 K, bond dissociation enthalpies in kJ/mol, machine-learned potential, ±2 kJ/mol):

CCCC(=O)C=CCO + hydrogen bromide, Br → CCCC(=O)C=CCBr + water, O: ΔH -33 kJ/mol
  broken: C-O in CCCC(=O)C=CCO 319, Br-H in hydrogen bromide, Br 365
  formed: C-Br in CCCC(=O)C=CCBr 221, O-H in water, O 496

C=CCNCC + hydrogen fluoride, F → C=CCF + ethylamine, CCN: ΔH 31 kJ/mol
  broken: C-N in C=CCNCC 284, F-H in hydrogen fluoride, F 570
  formed: C-F in C=CCF 407, N-H in ethylamine, CCN 416